# Computed isomers (isolated molecules, 298.15 K)

## C12H24N6O2S (±0.9 kcal/mol)

isomer: ΔH relative to the lowest isomer listed (kcal/mol)
CN[C@@H](O)C[C@@H]1C[C@H](N)CCNC[C@@H]1CSc1nnon1: 68.4
CN[C@@H]1C[C@H](NS(=O)(=O)c2cc(N)n(CN)c2)N[C@H](C)C1: 0.0

## C8H10N2O (±0.2 kcal/mol)

CC#CC/C(=N/CC#N)OC: 3.8
CC#CC/C(=N\CC#N)OC: 0.0

## C11H15NOS (±0.6 kcal/mol)

C=C(C)C/N=C(\Cc1cccs1)OC: 42.5
CC(=O)C/C=C/N(C)Cc1cccs1: 38.2
CN(C)COC(=S)Cc1ccccc1: 29.6
O=C(NC1CCCCC1)c1ccsc1: 0.0